# Conformers (computed, isolated molecules, atoms numbered as in the SMILES, hydrogens last, ±0.1 kcal/mol)

## Cl[C@H]1CCOC[C@@H]1OCC1CCCC1

| conformer | shape | relative energy (kcal/mol) |
| --- | --- | --- |
| 1 | C6-C7-O8-C9 97°; C7-O8-C9-C10 176°; O8-C9-C10-C11 57°; Cl1 on C2 equatorial; O8 on C7 equatorial | 0.00 |
| 2 | C6-C7-O8-C9 77°; C7-O8-C9-C10 158°; O8-C9-C10-C11 53°; Cl1 on C2 equatorial; O8 on C7 equatorial | 0.15 |
| 3 | C6-C7-O8-C9 126°; C7-O8-C9-C10 -180°; O8-C9-C10-C11 -63°; Cl1 on C2 equatorial; O8 on C7 equatorial | 0.35 |
| 4 | C6-C7-O8-C9 63°; C7-O8-C9-C10 164°; O8-C9-C10-C11 -68°; Cl1 on C2 axial; O8 on C7 axial | 0.62 |
| 5 | C6-C7-O8-C9 62°; C7-O8-C9-C10 171°; O8-C9-C10-C11 61°; Cl1 on C2 axial; O8 on C7 axial | 1.03 |

## Cl[C@H]1CCOC[C@H]1Oc1ccc(Oc2cnn[nH]2)cc1

| conformer | shape | relative energy (kcal/mol) |
| --- | --- | --- |
| 1 | C6-C7-O8-C9 -174°; C7-O8-C9-C10 23°; C11-C12-O13-C14 119°; C12-O13-C14-C15 -8°; Cl1 on C2 axial; O8 on C7 equatorial | 0.00 |
| 2 | C6-C7-O8-C9 -78°; C7-O8-C9-C10 -5°; C11-C12-O13-C14 103°; C12-O13-C14-C15 -5°; Cl1 on C2 axial; O8 on C7 equatorial | 0.33 |
| 3 | C6-C7-O8-C9 -79°; C7-O8-C9-C10 -3°; C11-C12-O13-C14 -71°; C12-O13-C14-C15 -6°; Cl1 on C2 equatorial; O8 on C7 axial | 0.69 |
| 4 | C6-C7-O8-C9 -175°; C7-O8-C9-C10 26°; C11-C12-O13-C14 -157°; C12-O13-C14-C15 -117°; Cl1 on C2 axial; O8 on C7 equatorial | 0.86 |
| 5 | C6-C7-O8-C9 -94°; C7-O8-C9-C10 116°; C11-C12-O13-C14 -88°; C12-O13-C14-C15 2°; Cl1 on C2 equatorial; O8 on C7 axial | 1.33 |